Enthalpies of isomers, calculated (gas phase, 298.15 K, ±0.014 eV):

C5H9BF2:

isomer: enthalpy above the lowest of these (eV)
- FC(F)BCC1CC1: 0.981
- C=C(C)CBC(F)F: 0.430
- C=CCBCC(F)F: 0.200
- C=C(C)BCC(F)F: 0.000

C6H7Br:

- C=CC[C@H]1C=C1Br: 1.290
- CC#CC/C=C/Br: 0.228
- CC#C/C(C)=C\Br: 0.000

C9H5ClF3N3O3S2:

- N#CNC(=O)[C@H]1[C@H](O)[C@H]1Sc1nsc(OC(F)(F)F)c1Cl: 0.146
- N#CNC(=O)[C@H]1[C@H](O)[C@@H]1Sc1nsc(OC(F)(F)F)c1Cl: 0.096
- N#CNC(=O)[C@H]1[C@@H](O)[C@H]1Sc1nsc(OC(F)(F)F)c1Cl: 0.080
- N#CNC(=O)[C@H]1[C@@H](O)[C@@H]1Sc1nsc(OC(F)(F)F)c1Cl: 0.000